# Electron affinities of radicals (calculated, isolated molecules, 298.15 K, ±0.6 kcal/mol)

| radical | anion | electron affinity (kcal/mol) |
| --- | --- | --- |
| [CH2]S(=O)C(=O)CCC(=O)Oc1ccccc1 | [CH2-]S(=O)C(=O)CCC(=O)Oc1ccccc1 | 53.7 |
| CS(=O)C(=O)[CH]CC(=O)Oc1ccccc1 | CS(=O)C(=O)[CH-]CC(=O)Oc1ccccc1 | 67.3 |
| CS(=O)C(=O)C[CH]C(=O)Oc1ccccc1 | CS(=O)C(=O)C[CH-]C(=O)Oc1ccccc1 | 58.1 |
| [CH2]S(=O)C(=O)CCC(=O)[Si](C)(C)C | [CH2-]S(=O)C(=O)CCC(=O)[Si](C)(C)C | 53.7 |
| CS(=O)C(=O)[CH]CC(=O)[Si](C)(C)C | CS(=O)C(=O)[CH-]CC(=O)[Si](C)(C)C | 70.5 |
| [CH2]S(=O)C(=O)CCC(=O)c1ccc(N)cc1 | [CH2-]S(=O)C(=O)CCC(=O)c1ccc(N)cc1 | 48.0 |
| CS(=O)C(=O)[CH]CC(=O)c1ccc(N)cc1 | CS(=O)C(=O)[CH-]CC(=O)c1ccc(N)cc1 | 68.0 |
| CS(=O)C(=O)C[CH]C(=O)c1ccc(N)cc1 | CS(=O)C(=O)C[CH-]C(=O)c1ccc(N)cc1 | 61.1 |
| CS(=O)C(=O)CCC(=O)c1ccc([NH])cc1 | CS(=O)C(=O)CCC(=O)c1ccc([NH-])cc1 | 62.5 |
| [CH2]S(=O)C(=O)CCC=O | [CH2-]S(=O)C(=O)CCC=O | 52.9 |
| CS(=O)C(=O)[CH]CC=O | CS(=O)C(=O)[CH-]CC=O | 69.2 |
| CSC(=O)[CH]CC(=O)OC(F)(F)F | CSC(=O)[CH-]CC(=O)OC(F)(F)F | 56.8 |
| CSC(=O)C[CH]C(=O)OC(F)(F)F | CSC(=O)C[CH-]C(=O)OC(F)(F)F | 65.1 |
| CSC(=O)[CH]CC(=O)S(C)(=O)=O | CSC(=O)[CH-]CC(=O)S(C)(=O)=O | 62.5 |
| [CH2]S(=O)(=O)C(=O)CCC(=O)SC | [CH2-]S(=O)(=O)C(=O)CCC(=O)SC | 63.5 |